# Calculated reaction enthalpies from bond strengths (gas phase, 298.15 K, bond dissociation enthalpies in kJ/mol, ±2 kJ/mol)

CC(C)C=CC(C=O)C=O + OO (hydrogen peroxide) → O=CC(C=O)C=CO + CC(C)O (2-propanol): ΔH -240.7 kJ/mol
  broken: C-C in CC(C)C=CC(C=O)C=O 419.6, O-O in OO (hydrogen peroxide) 209.5
  formed: C-O in O=CC(C=O)C=CO 470.9, C-O in CC(C)O (2-propanol) 398.9

CC(C)C=CCC=O + F (hydrogen fluoride) → CF (fluoromethane) + CCC=CCC=O: ΔH 65.3 kJ/mol
  broken: C-C in CC(C)C=CCC=O 311.2, F-H in F (hydrogen fluoride) 570.3
  formed: C-F in CF (fluoromethane) 461.5, C-H in CCC=CCC=O 354.7